# Proton affinities of 2-phenoxyfuran (c1ccc(Oc2ccco2)cc1) (computed, isolated molecules, 298.15 K, machine-learned potential, ±0.5 kcal/mol)

ion formed: atom | proton affinity (kcal/mol)
c1ccc([OH+]c2ccco2)cc1: O | 178.9